## Conformers, calculated (gas phase, atoms numbered as in the SMILES, hydrogens last, ±0.1 kcal/mol)

### CC(=O)O[C@@H]1C(=O)NC(=O)[C@@H]1c1ccc(Cl)cc1

{"conformer": "1", "shape": "C1-C2-O4-C5 -175°; C2-O4-C5-C6 -167°; C9-C11-C12-C13 -44°", "delta_e_kcal_per_mol": 0.00}
{"conformer": "2", "shape": "C1-C2-O4-C5 175°; C2-O4-C5-C6 -97°; C9-C11-C12-C13 -71°", "delta_e_kcal_per_mol": 1.98}

### O=C(O)C[C@@H](F)c1ccccc1

{"conformer": "1", "shape": "O1-C2-O3-H13 -1°; O1-C2-C4-C5 -25°; C2-C4-C5-F6 168°; C4-C5-C7-C8 -80°", "delta_e_kcal_per_mol": 0.00}
{"conformer": "2", "shape": "O1-C2-O3-H13 0°; O1-C2-C4-C5 33°; C2-C4-C5-F6 68°; C4-C5-C7-C8 -93°", "delta_e_kcal_per_mol": 0.30}
{"conformer": "3", "shape": "O1-C2-O3-H13 1°; O1-C2-C4-C5 -131°; C2-C4-C5-F6 58°; C4-C5-C7-C8 88°", "delta_e_kcal_per_mol": 0.76}
{"conformer": "4", "shape": "O1-C2-O3-H13 0°; O1-C2-C4-C5 133°; C2-C4-C5-F6 177°; C4-C5-C7-C8 103°", "delta_e_kcal_per_mol": 0.97}

### O=C(CB(O)O)B(O)O

{"conformer": "1", "shape": "O1-C2-C3-B4 -39°; C2-C3-B4-O5 -155°; C3-B4-O5-H12 -178°; C3-B4-O6-H13 -3°; O1-C2-B7-O8 -1°; hydrogen bond O6-H···O1 1.95 Å; hydrogen bond O8-H···O1 2.27 Å", "delta_e_kcal_per_mol": 0.00}
{"conformer": "2", "shape": "O1-C2-C3-B4 113°; C2-C3-B4-O5 73°; C3-B4-O5-H12 -177°; C3-B4-O6-H13 1°; O1-C2-B7-O8 -166°; hydrogen bond O8-H···O5 1.93 Å; hydrogen bond O9-H···O1 2.26 Å", "delta_e_kcal_per_mol": 2.93}
{"conformer": "3", "shape": "O1-C2-C3-B4 -107°; C2-C3-B4-O5 -178°; C3-B4-O5-H12 0°; C3-B4-O6-H13 -179°; O1-C2-B7-O8 4°; hydrogen bond O8-H···O1 2.27 Å", "delta_e_kcal_per_mol": 3.05}

### C#C[C@@H]1C[C@@H]1CN

{"conformer": "1", "shape": "C4-C5-C6-N7 -153°; C5-C6-N7-H15 -176°", "delta_e_kcal_per_mol": 0.00}
{"conformer": "2", "shape": "C4-C5-C6-N7 89°; C5-C6-N7-H15 180°", "delta_e_kcal_per_mol": 1.15}
{"conformer": "3", "shape": "C4-C5-C6-N7 83°; C5-C6-N7-H15 -57°", "delta_e_kcal_per_mol": 1.25}
{"conformer": "4", "shape": "C4-C5-C6-N7 -15°; C5-C6-N7-H15 -58°", "delta_e_kcal_per_mol": 1.81}
{"conformer": "5", "shape": "C4-C5-C6-N7 -159°; C5-C6-N7-H15 -67°", "delta_e_kcal_per_mol": 2.35}

### C#C[C@@H]1C[C@H]1CN

{"conformer": "1", "shape": "C4-C5-C6-N7 151°; C5-C6-N7-H15 62°", "delta_e_kcal_per_mol": 0.00}
{"conformer": "2", "shape": "C4-C5-C6-N7 -82°; C5-C6-N7-H15 54°", "delta_e_kcal_per_mol": 0.17}
{"conformer": "3", "shape": "C4-C5-C6-N7 -85°; C5-C6-N7-H15 -179°", "delta_e_kcal_per_mol": 0.30}
{"conformer": "4", "shape": "C4-C5-C6-N7 29°; C5-C6-N7-H15 -81°", "delta_e_kcal_per_mol": 0.46}
{"conformer": "5", "shape": "C4-C5-C6-N7 40°; C5-C6-N7-H15 -157°", "delta_e_kcal_per_mol": 0.65}

### CN(C)CC(O)(O)C(N)=O

{"conformer": "1", "shape": "C1-N2-C4-C5 -82°; N2-C4-C5-O6 81°; C4-C5-O6-H19 104°; C4-C5-O7-H20 29°; C4-C5-C8-N9 86°; hydrogen bond O6-H···O10 2.03 Å; hydrogen bond O7-H···N2 1.98 Å", "delta_e_kcal_per_mol": 0.00}
{"conformer": "2", "shape": "C1-N2-C4-C5 151°; N2-C4-C5-O6 178°; C4-C5-O6-H19 137°; C4-C5-O7-H20 167°; C4-C5-C8-N9 44°; hydrogen bond O6-H···O10 1.93 Å; hydrogen bond N9-H···N2 2.00 Å", "delta_e_kcal_per_mol": 0.16}
{"conformer": "3", "shape": "C1-N2-C4-C5 88°; N2-C4-C5-O6 39°; C4-C5-O6-H19 -30°; C4-C5-O7-H20 175°; C4-C5-C8-N9 -149°; hydrogen bond O6-H···N2 1.97 Å", "delta_e_kcal_per_mol": 1.92}